## Geometry and vibrations, computed (isolated molecules, Å, at the energy minimum)

### N#C[C@]12CCC[C@H]1C[C@@](F)(/N=C/c1ccccc1C(F)F)C2, C17H17F3N2

Vibrational wavenumbers, cm⁻¹: 12, 35, 44, 70, 74, 90, 113, 139, 145, 164, 196, 223, 238, 268, 287, 308, 336, 350, 366, 392, 403, 465, 491, 507, 527, 538, 546, 571, 580, 589, 594, 628, 653, 727, 754, 769, 776, 813, 850, 853, 876, 891, 898, 907, 927, 932, 965, 979, 995, 1004, 1008, 1012, 1029, 1062, 1069, 1082, 1090, 1094, 1096, 1140, 1155, 1166, 1180, 1182, 1210, 1229, 1232, 1250, 1258, 1276, 1284, 1288, 1310, 1312, 1328, 1336, 1350, 1354, 1370, 1371, 1374, 1413, 1421, 1474, 1485, 1488, 1494, 1502, 1515, 1536, 1627, 1653, 1703, 2283, 3040, 3051, 3059, 3063, 3070, 3096, 3102, 3105, 3109, 3117, 3128, 3135, 3160, 3179, 3195, 3210, 3226
Zero-point energy: 8.492 eV
Entropy at 298.15 K (vibrations below 60 cm^-1 counted as 60): 589.2 J/(mol K)
Rotational constants (GHz): 0.584, 0.145, 0.126

39
C17H17F3N2
N 1.843 4.230 2.101
C 0.993 3.653 1.568
C -0.098 2.957 0.887
C -1.021 3.963 0.161
C -2.411 3.348 0.299
C -2.410 2.846 1.741
C -1.033 2.196 1.905
C -0.990 0.726 1.470
C 0.334 0.576 0.744
F 1.345 0.595 1.716
N 0.386 -0.585 -0.079
C 1.254 -1.484 0.165
C 1.391 -2.722 -0.615
C 2.469 -3.539 -0.270
C 2.723 -4.729 -0.940
C 1.887 -5.116 -1.976
C 0.804 -4.317 -2.331
C 0.542 -3.128 -1.662
C -0.667 -2.323 -2.062
F -1.650 -2.468 -1.131
F -1.179 -2.789 -3.234
C 0.453 1.863 -0.053
H -0.994 4.922 0.679
H -0.704 4.128 -0.867
H -2.528 2.511 -0.394
H -3.208 4.060 0.090
H -2.506 3.695 2.419
H -3.220 2.150 1.961
H -0.650 2.296 2.918
H -1.063 0.027 2.301
H -1.788 0.501 0.761
H 1.967 -1.373 0.981
H 3.119 -3.227 0.537
H 3.565 -5.342 -0.656
H 2.071 -6.037 -2.511
H 0.154 -4.618 -3.138
H -0.467 -1.263 -2.176
H -0.188 1.776 -0.930
H 1.475 2.045 -0.379

### Cn1cc(Cl)c(P(C)C)c1, C7H11ClNP

Vibrational wavenumbers, cm⁻¹: 53, 59, 115, 138, 154, 189, 195, 214, 227, 243, 286, 325, 410, 461, 506, 611, 641, 688, 716, 724, 740, 808, 831, 890, 920, 971, 1035, 1040, 1096, 1149, 1157, 1216, 1314, 1328, 1341, 1386, 1420, 1459, 1464, 1474, 1476, 1484, 1499, 1526, 1541, 1562, 3035, 3036, 3050, 3122, 3122, 3125, 3134, 3135, 3153, 3252, 3267
Zero-point energy: 4.558 eV
Entropy at 298.15 K (vibrations below 60 cm^-1 counted as 60): 452.8 J/(mol K)
Rotational constants (GHz): 1.368, 0.732, 0.547

21
C7H11ClNP
C 0.013 1.733 3.116
N 0.131 1.186 1.783
C 0.541 1.887 0.680
C 0.433 1.049 -0.401
Cl 0.856 1.502 -2.006
C -0.064 -0.214 0.037
P -0.446 -1.769 -0.802
C -1.529 -1.193 -2.171
C 1.102 -2.076 -1.746
C -0.237 -0.067 1.401
H -0.873 2.360 3.205
H -0.058 0.914 3.826
H 0.894 2.324 3.352
H 0.876 2.907 0.744
H -1.073 -0.401 -2.763
H -2.469 -0.834 -1.755
H -1.747 -2.043 -2.819
H 0.939 -2.932 -2.402
H 1.406 -1.220 -2.346
H 1.901 -2.330 -1.052
H -0.596 -0.784 2.120